# Calculated tautomeric equilibria (isolated molecules, 298.15 K, ±0.3 kcal/mol)

| tautomer A | tautomer B | ΔH (A to B) (kcal/mol) | ΔG (A to B) (kcal/mol) |
| --- | --- | --- | --- |
| O=c1cc[nH]nn1 | Oc1ccnnn1 | -4.3 | -3.7 |
| O=c1ccnn[nH]1 | Oc1ccnnn1 | 5.2 | 5.3 |
| O=C1C=NC(Br)=CC1Cl | Oc1cnc(Br)cc1Cl | -28.1 | -27.3 |